Enthalpies of homolysis, calculated (isolated molecules, 298.15 K, ±0.6 kcal/mol)

CCC=Cc1cccc(S(C)(=O)=O)c1

bond,radicals formed,enthalpy of homolysis (kcal/mol)
C-C,[CH]=CCC + CS(=O)(=O)c1c[c]ccc1,117.9
C-H,CCC=Cc1cc[c]c(S(C)(=O)=O)c1 + [H],114.8
C-H,CCC=Cc1[c]c(S(C)(=O)=O)ccc1 + [H],113.7
C-H,CCC=Cc1c[c]cc(S(C)(=O)=O)c1 + [H],113.1
C-H,CCC=Cc1[c]ccc(S(C)(=O)=O)c1 + [H],112.4
C-H,CC[C]=Cc1cccc(S(C)(=O)=O)c1 + [H],108.0
C-H,CCC=[C]c1cccc(S(C)(=O)=O)c1 + [H],104.3
C-H,[CH2]S(=O)(=O)c1cccc(C=CCC)c1 + [H],104.3
C-H,[CH2]CC=Cc1cccc(S(C)(=O)=O)c1 + [H],102.0
C-C,[CH2]C + [CH]=Cc1cccc(S(C)(=O)=O)c1,100.8
C-S,CCC=Cc1c[c]ccc1 + C[S](=O)=O,83.3
C-H,C[CH]C=Cc1cccc(S(C)(=O)=O)c1 + [H],80.8
C-S,CCC=Cc1cccc([S](=O)=O)c1 + [CH3],71.7
C-C,[CH3] + [CH2]C=Cc1cccc(S(C)(=O)=O)c1,70.9

CCc1cccc(C=CCC#N)c1

bond,radicals formed,enthalpy of homolysis (kcal/mol)
C-C,CCc1c[c]ccc1 + [CH]=CCC#N,117.6
C-H,CCc1[c]ccc(C=CCC#N)c1 + [H],112.9
C-H,CCc1c[c]cc(C=CCC#N)c1 + [H],112.5
C-H,CCc1cc[c]c(C=CCC#N)c1 + [H],112.1
C-H,CCc1[c]c(C=CCC#N)ccc1 + [H],111.8
C-H,CCc1cccc(C=[C]CC#N)c1 + [H],110.1
C-H,CCc1cccc([C]=CCC#N)c1 + [H],104.8
C-C,[CH2]C + N#CCC=Cc1c[c]ccc1,102.3
C-H,[CH2]Cc1cccc(C=CCC#N)c1 + [H],102.2
C-C,[CH2]C=Cc1cccc(CC)c1 + [C]#N,101.3
C-C,[CH]=Cc1cccc(CC)c1 + [CH2]C#N,94.1
C-H,C[CH]c1cccc(C=CCC#N)c1 + [H],88.4
C-C,[CH3] + [CH2]c1cccc(C=CCC#N)c1,77.6
C-H,CCc1cccc(C=C[CH]C#N)c1 + [H],77.1

CCc1cccc(C=CCC(=O)O)c1

bond,radicals formed,enthalpy of homolysis (kcal/mol)
C-C,CCc1c[c]ccc1 + [CH]=CCC(=O)O,116.7
C-H,CCc1[c]ccc(C=CCC(=O)O)c1 + [H],112.8
C-H,CCc1cc[c]c(C=CCC(=O)O)c1 + [H],112.6
C-H,CCc1c[c]cc(C=CCC(=O)O)c1 + [H],112.5
C-H,CCc1[c]c(C=CCC(=O)O)ccc1 + [H],112.1
C-H,CCc1cccc(C=[C]CC(=O)O)c1 + [H],110.4
O-H,CCc1cccc(C=CCC([O])=O)c1 + [H],109.6
C-O,CCc1cccc(C=CC[C]=O)c1 + [OH],109.0
C-H,CCc1cccc([C]=CCC(=O)O)c1 + [H],104.3
C-C,[CH2]C + O=C(O)CC=Cc1c[c]ccc1,102.2
C-H,[CH2]Cc1cccc(C=CCC(=O)O)c1 + [H],102.2
C-C,[CH]=Cc1cccc(CC)c1 + [CH2]C(=O)O,96.9
C-H,C[CH]c1cccc(C=CCC(=O)O)c1 + [H],87.4
C-C,[CH3] + [CH2]c1cccc(C=CCC(=O)O)c1,77.6
C-H,CCc1cccc(C=C[CH]C(=O)O)c1 + [H],76.7
C-C,[CH2]C=Cc1cccc(CC)c1 + O=[C]O,73.2

CCc1cccc(C=CCCl)c1

bond,radicals formed,enthalpy of homolysis (kcal/mol)
C-C,CCc1c[c]ccc1 + [CH]=CCCl,117.2
C-H,CCc1[c]ccc(C=CCCl)c1 + [H],112.9
C-H,CCc1c[c]cc(C=CCCl)c1 + [H],112.6
C-H,CCc1cc[c]c(C=CCCl)c1 + [H],112.4
C-H,CCc1[c]c(C=CCCl)ccc1 + [H],112.0
C-H,CCc1cccc(C=[C]CCl)c1 + [H],108.4
C-H,CCc1cccc([C]=CCCl)c1 + [H],104.3
C-C,[CH2]C + ClCC=Cc1c[c]ccc1,102.4
C-H,[CH2]Cc1cccc(C=CCCl)c1 + [H],101.8
C-C,[CH]=Cc1cccc(CC)c1 + [CH2]Cl,99.5
C-H,C[CH]c1cccc(C=CCCl)c1 + [H],87.4
C-H,CCc1cccc(C=C[CH]Cl)c1 + [H],79.9
C-C,[CH3] + [CH2]c1cccc(C=CCCl)c1,77.6
C-Cl,[CH2]C=Cc1cccc(CC)c1 + [Cl],65.2

CCc1cccc(C=CCO)c1

bond,radicals formed,enthalpy of homolysis (kcal/mol)
C-C,CCc1c[c]ccc1 + [CH]=CCO,116.7
C-H,CCc1[c]ccc(C=CCO)c1 + [H],112.8
C-H,CCc1[c]c(C=CCO)ccc1 + [H],112.8
C-H,CCc1c[c]cc(C=CCO)c1 + [H],112.5
C-H,CCc1cc[c]c(C=CCO)c1 + [H],112.4
C-H,CCc1cccc(C=[C]CO)c1 + [H],109.5
O-H,CCc1cccc(C=CC[O])c1 + [H],105.7
C-H,CCc1cccc([C]=CCO)c1 + [H],104.1
C-C,[CH2]C + OCC=Cc1c[c]ccc1,102.2
C-H,[CH2]Cc1cccc(C=CCO)c1 + [H],101.7
C-C,[CH]=Cc1cccc(CC)c1 + [CH2]O,97.8
C-H,C[CH]c1cccc(C=CCO)c1 + [H],87.8
C-C,[CH3] + [CH2]c1cccc(C=CCO)c1,77.7
C-H,CCc1cccc(C=C[CH]O)c1 + [H],75.9
C-O,[CH2]C=Cc1cccc(CC)c1 + [OH],74.9

CCc1cccc(C=CCc2ccccc2)c1

bond,radicals formed,enthalpy of homolysis (kcal/mol)
C-C,CCc1c[c]ccc1 + [CH]=CCc1ccccc1,116.9
C-H,CCc1cccc(C=CCc2cc[c]cc2)c1 + [H],112.8
C-H,CCc1[c]ccc(C=CCc2ccccc2)c1 + [H],112.8
C-H,CCc1cccc(C=CCc2[c]cccc2)c1 + [H],112.6
C-H,CCc1cccc(C=CCc2c[c]ccc2)c1 + [H],112.5
C-H,CCc1c[c]cc(C=CCc2ccccc2)c1 + [H],112.3
C-H,CCc1cc[c]c(C=CCc2ccccc2)c1 + [H],112.1
C-H,CCc1[c]c(C=CCc2ccccc2)ccc1 + [H],111.8
C-H,CCc1cccc(C=[C]Cc2ccccc2)c1 + [H],107.8
C-H,CCc1cccc([C]=CCc2ccccc2)c1 + [H],104.0
C-C,[CH2]C + [c]1cccc(C=CCc2ccccc2)c1,102.0
C-H,[CH2]Cc1cccc(C=CCc2ccccc2)c1 + [H],101.7
C-C,[CH]=Cc1cccc(CC)c1 + [CH2]c1ccccc1,89.0
C-H,C[CH]c1cccc(C=CCc2ccccc2)c1 + [H],87.4
C-C,[CH2]C=Cc1cccc(CC)c1 + [c]1ccccc1,83.7
C-H,CCc1cccc(C=C[CH]c2ccccc2)c1 + [H],78.0
C-C,[CH3] + [CH2]c1cccc(C=CCc2ccccc2)c1,77.4

CN(C)C=Cc1cccc(Cl)c1

bond,radicals formed,enthalpy of homolysis (kcal/mol)
C-C,[CH]=CN(C)C + Clc1c[c]ccc1,118.6
C-H,CN(C)C=Cc1cc[c]c(Cl)c1 + [H],114.9
C-H,CN(C)C=Cc1[c]c(Cl)ccc1 + [H],113.2
C-H,CN(C)C=Cc1c[c]cc(Cl)c1 + [H],112.5
C-H,CN(C)C=Cc1[c]ccc(Cl)c1 + [H],112.3
C-H,CN(C)C=[C]c1cccc(Cl)c1 + [H],106.2
C-H,CN(C)[C]=Cc1cccc(Cl)c1 + [H],106.1
C-Cl,CN(C)C=Cc1c[c]ccc1 + [Cl],97.1
C-N,C[N]C + [CH]=Cc1cccc(Cl)c1,96.8
C-H,[CH2]N(C)C=Cc1cccc(Cl)c1 + [H],90.8
C-N,[CH3] + C[N]C=Cc1cccc(Cl)c1,64.2

CN(C)c1cccc(C=CCC#N)c1

bond,radicals formed,enthalpy of homolysis (kcal/mol)
C-C,CN(C)c1c[c]ccc1 + [CH]=CCC#N,117.7
C-H,CN(C)c1cc[c]c(C=CCC#N)c1 + [H],113.0
C-H,CN(C)c1c[c]cc(C=CCC#N)c1 + [H],112.2
C-H,CN(C)c1[c]ccc(C=CCC#N)c1 + [H],111.7
C-H,CN(C)c1[c]c(C=CCC#N)ccc1 + [H],110.9
C-H,CN(C)c1cccc(C=[C]CC#N)c1 + [H],110.2
C-H,CN(C)c1cccc([C]=CCC#N)c1 + [H],105.1
C-C,[CH2]C=Cc1cccc(N(C)C)c1 + [C]#N,101.8
C-N,C[N]C + N#CCC=Cc1c[c]ccc1,94.8
C-C,[CH]=Cc1cccc(N(C)C)c1 + [CH2]C#N,94.2
C-H,[CH2]N(C)c1cccc(C=CCC#N)c1 + [H],90.4
C-H,CN(C)c1cccc(C=C[CH]C#N)c1 + [H],77.1
C-N,[CH3] + C[N]c1cccc(C=CCC#N)c1,70.4